Tautomers, computed (isolated molecules, 298.15 K, ±1.2 to 4 kJ/mol)

tautomer A: tautomer B; ΔH (A to B) (kJ/mol); ΔG (A to B) (kJ/mol); B at equilibrium (%)
- Clc1nc[nH]n1: Clc1ncn[nH]1; 1.3; 1.1; 39
- Clc1nnc[nH]1: Clc1ncn[nH]1; -25.8; -25.5; >99
- Clc1n[nH]c(CSC23NCCC2CNCS3)n1: Clc1nnc(CSC23NCCC2CNCS3)[nH]1; 19.8; 20.3; <1
- Clc1nc(CSC23NCCC2CNCS3)n[nH]1: Clc1nnc(CSC23NCCC2CNCS3)[nH]1; 8.9; 11.6; <1
- Clc1nc[nH]n1: Clc1nnc[nH]1; 27.1; 26.5; <1
- Clc1ncn[nH]1: Clc1nnc[nH]1; 25.8; 25.5; <1
- Clc1nn[nH]n1: Clc1nnn[nH]1; 9.7; 9.2; 2
- Cn1c(C(=O)OC(C)(C(O)C=S)[Si](C)(C)C)nnc1C(F)(F)F: Cn1c(C(=O)OC(C)(C(=O)CS)[Si](C)(C)C)nnc1C(F)(F)F; -61.4; -64.0; >99
- Cn1c(C(=O)OC(C)(C(O)=CS)[Si](C)(C)C)nnc1C(F)(F)F: Cn1c(C(=O)OC(C)(C(=O)CS)[Si](C)(C)C)nnc1C(F)(F)F; -35.8; -36.1; >99
- CN1C=C(OC(F)(F)F)C(=S)C1CCCc1cncs1: Cn1cc(OC(F)(F)F)c(S)c1CCCc1cncs1; -52.8; -55.2; >99